Effects of one substituent (computed, isolated molecules, 298.15 K, from a machine-learned potential, ±0.6 kcal/mol)

**Bond dissociation enthalpy**

substituent: molecule, product, bond dissociation enthalpy (kcal/mol)
nitro: O=C(CCl)c1cccc([N+](=O)[O-])c1, O=[C]CCl + O=[N+]([O-])c1c[c]ccc1, 97.0
H: O=C(CCl)c1ccccc1, O=[C]CCl + [c]1ccccc1, 97.3
hydroxymethyl: O=C(CCl)c1cccc(CO)c1, O=[C]CCl + OCc1c[c]ccc1, 97.4
acetoxy: CC(=O)Oc1cccc(C(=O)CCl)c1, CC(=O)Oc1c[c]ccc1 + O=[C]CCl, 97.7
tert-butyl: CC(C)(C)c1cccc(C(=O)CCl)c1, CC(C)(C)c1c[c]ccc1 + O=[C]CCl, 97.7

substituent: molecule, product, bond dissociation enthalpy (kcal/mol)
benzyl: C[Si](C)(C)c1ccc(Cc2ccccc2)[nH]1, C[Si](C)(C)c1[c]cc(Cc2ccccc2)[nH]1 + [H], 118.1
isopropyl: CC(C)c1ccc([Si](C)(C)C)[nH]1, CC(C)c1c[c]c([Si](C)(C)C)[nH]1 + [H], 118.3
H: C[Si](C)(C)c1ccc[nH]1, C[Si](C)(C)c1[c]cc[nH]1 + [H], 118.4
4-pyridyl: C[Si](C)(C)c1ccc(-c2ccncc2)[nH]1, C[Si](C)(C)c1[c]cc(-c2ccncc2)[nH]1 + [H], 118.6
carboxy: C[Si](C)(C)c1ccc(C(=O)O)[nH]1, C[Si](C)(C)c1[c]cc(C(=O)O)[nH]1 + [H], 118.6

**Deprotonation enthalpy**

substituent: molecule, product, deprotonation enthalpy (kcal/mol)
bromo: CC(=O)NCNC(=O)NCBr, CC(=O)NC[N-]C(=O)NCBr, 340.6
mercapto: CC(=O)NCNC(=O)NCS, CC(=O)NC[N-]C(=O)NCS, 345.5
methoxy: COCNC(=O)NCNC(C)=O, COCNC(=O)[N-]CNC(C)=O, 347.8
tert-butyl: CC(=O)NCNC(=O)NCC(C)(C)C, CC(=O)NC[N-]C(=O)NCC(C)(C)C, 351.7
ethyl: CCCNC(=O)NCNC(C)=O, CCCNC(=O)[N-]CNC(C)=O, 351.9